# Computed proton affinities (isolated molecules, 298.15 K, ±0.5 kcal/mol)

## CC(C)c1cc([N+](=O)[O-])ccn1

| ion formed | atom | proton affinity (kcal/mol) |
| --- | --- | --- |
| CC(C)c1cc([N+](=O)[O-])cc[nH+]1 | N | 215.7 |

## COC(=O)C1(C(C)=O)CCc2ccnnc2C1

| ion formed | atom | proton affinity (kcal/mol) |
| --- | --- | --- |
| COC(=O)C1(C(C)=O)CCc2ccn[nH+]c2C1 | N | 231.2 |
| COC(=O)C1(C(C)=O)CCc2cc[nH+]nc2C1 | N | 230.3 |
| COC(=[OH+])C1(C(C)=O)CCc2ccnnc2C1 | O | 208.5 |
| COC(=O)C1(C(C)=[OH+])CCc2ccnnc2C1 | O | 208.3 |

## CC(=O)NCNC(=O)OCF

| ion formed | atom | proton affinity (kcal/mol) |
| --- | --- | --- |
| CC(=[OH+])NCNC(=O)OCF | O | 218.3 |

## CC(C)c1nc(CN)co1

| ion formed | atom | proton affinity (kcal/mol) |
| --- | --- | --- |
| CC(C)c1[nH+]c(CN)co1 | N | 227.3 |
| CC(C)c1nc(C[NH3+])co1 | N | 224.0 |

## N#CCC1=CC([N+](=O)[O-])C1

| ion formed | atom | proton affinity (kcal/mol) |
| --- | --- | --- |
| [NH+]#CCC1=CC([N+](=O)[O-])C1 | N | 184.9 |

## C#CN1CCC(Cc2ccccc2)C1

| ion formed | atom | proton affinity (kcal/mol) |
| --- | --- | --- |
| C#C[NH+]1CCC(Cc2ccccc2)C1 | N | 220.4 |